**Conformers (calculated, gas phase, atoms numbered as in the SMILES, hydrogens last, machine-learned potential, ±0.004 eV)**

NC(=O)N1C[C@H]([N+](=O)[O-])CC1=O

conformer	shape	relative energy (eV)
1	H13-N1-C2-O3 -179°; N1-C2-N4-C5 180°; C5-C6-N7-O8 95°; hydrogen bond N1-H···O12 1.93 Å	0.000
2	H13-N1-C2-O3 3°; N1-C2-N4-C5 179°; C5-C6-N7-O8 -63°; hydrogen bond N1-H···O12 1.93 Å	0.026
3	H13-N1-C2-O3 3°; N1-C2-N4-C5 180°; C5-C6-N7-O8 49°; hydrogen bond N1-H···O12 1.93 Å	0.047

N[C@H]1CC(=O)N(C(=O)O)C1

conformer	shape	relative energy (eV)
1	H11-N1-C2-C3 65°; C4-N6-C7-O8 -179°; N6-C7-O9-H16 0°; hydrogen bond O9-H···O5 1.71 Å	0.000
2	H11-N1-C2-C3 -58°; C4-N6-C7-O8 -177°; N6-C7-O9-H16 -1°; hydrogen bond O9-H···O5 1.70 Å	0.033
3	H11-N1-C2-C3 64°; C4-N6-C7-O8 177°; N6-C7-O9-H16 1°; hydrogen bond O9-H···O5 1.71 Å	0.038
4	H11-N1-C2-C3 -178°; C4-N6-C7-O8 -177°; N6-C7-O9-H16 -180°	0.290
5	H11-N1-C2-C3 -56°; C4-N6-C7-O8 -173°; N6-C7-O9-H16 -180°	0.315

N[C@H]1CC(=O)N(C2CC2)C1

conformer	shape	relative energy (eV)
1	H11-N1-C2-C3 -54°; C4-N6-C7-C8 64°	0.000
2	H11-N1-C2-C3 177°; C4-N6-C7-C8 -131°	0.013
3	H11-N1-C2-C3 -63°; C4-N6-C7-C8 -131°	0.018
4	H11-N1-C2-C3 61°; C4-N6-C7-C8 -115°	0.029
5	H11-N1-C2-C3 178°; C4-N6-C7-C8 47°	0.039

NC[C@H]1CC(=O)N(C(F)(F)F)C1

conformer	shape	relative energy (eV)
1	H13-N1-C2-C3 167°; N1-C2-C3-C4 -179°; C5-N7-C8-F9 55°	0.000
2	H13-N1-C2-C3 172°; N1-C2-C3-C4 -176°; C5-N7-C8-F9 65°	0.010
3	H13-N1-C2-C3 73°; N1-C2-C3-C4 63°; C5-N7-C8-F9 -65°	0.021
4	H13-N1-C2-C3 -173°; N1-C2-C3-C4 62°; C5-N7-C8-F9 -177°	0.035
5	H13-N1-C2-C3 159°; N1-C2-C3-C4 -56°; C5-N7-C8-F9 -177°	0.040

NC[C@H]1CC(=O)N(C=O)C1

conformer	shape	relative energy (eV)
1	H11-N1-C2-C3 -170°; N1-C2-C3-C4 63°; C5-N7-C8-O9 -178°	0.000
2	H11-N1-C2-C3 -70°; N1-C2-C3-C4 -177°; C5-N7-C8-O9 177°	0.009
3	H11-N1-C2-C3 -74°; N1-C2-C3-C4 -54°; C5-N7-C8-O9 180°	0.014
4	H11-N1-C2-C3 -174°; N1-C2-C3-C4 61°; C5-N7-C8-O9 177°	0.017
5	H11-N1-C2-C3 158°; N1-C2-C3-C4 -57°; C5-N7-C8-O9 177°	0.017